**Conformers of CC(C)[C@H]1CC[C@H](O[C@H](c2ccno2)C(C)(C)C)C1, calculated (isolated molecules, atoms numbered as in the SMILES, hydrogens last, ±0.004 eV)**

conformer: shape | energy above the lowest (eV)
- 1: C1-C2-C4-C5 -177°; C6-C7-O8-C9 165°; C7-O8-C9-C10 -75°; O8-C9-C10-C11 -35°; O8-C9-C15-C16 177° | 0.000
- 2: C1-C2-C4-C5 61°; C6-C7-O8-C9 64°; C7-O8-C9-C10 -100°; O8-C9-C10-C11 -30°; O8-C9-C15-C16 55° | 0.016
- 3: C1-C2-C4-C5 180°; C6-C7-O8-C9 169°; C7-O8-C9-C10 -73°; O8-C9-C10-C11 -36°; O8-C9-C15-C16 -64° | 0.017
- 4: C1-C2-C4-C5 -58°; C6-C7-O8-C9 169°; C7-O8-C9-C10 -77°; O8-C9-C10-C11 -33°; O8-C9-C15-C16 57° | 0.028
- 5: C1-C2-C4-C5 -178°; C6-C7-O8-C9 69°; C7-O8-C9-C10 -103°; O8-C9-C10-C11 -35°; O8-C9-C15-C16 177° | 0.081